Bond dissociation enthalpies of NC1CCN(S)C1, calculated (gas phase, 298.15 K, ±1.8 kJ/mol)

bond: radicals formed | bond dissociation enthalpy (kJ/mol)
C-N: [NH2] + SN1C[CH]CC1 | 355
N-S: NC1CC[N]C1 + [SH] | 250
N-H: [NH]C1CCN(S)C1 + [H] | 419
C-H: N[C]1CCN(S)C1 + [H] | 384
C-H: NC1[CH]CN(S)C1 + [H] | 412
C-H: NC1C[CH]N(S)C1 + [H] | 387
S-H: NC1CCN([S])C1 + [H] | 289
C-H: NC1[CH]N(S)CC1 + [H] | 384